Enthalpies of homolysis of CC(C)(C)c1ccc(C#N)cc1, computed (isolated molecules, 298.15 K, machine-learned potential, ±2 kJ/mol)

bond	radicals formed	enthalpy of homolysis (kJ/mol)
C-C	[CH3] + C[C](C)c1ccc(C#N)cc1	313
C-C	C[C](C)C + N#Cc1cc[c]cc1	416
C-C	CC(C)(C)c1cc[c]cc1 + [C]#N	564
C-H	[CH2]C(C)(C)c1ccc(C#N)cc1 + [H]	427
C-H	CC(C)(C)c1[c]cc(C#N)cc1 + [H]	468
C-H	CC(C)(C)c1c[c]c(C#N)cc1 + [H]	478